# Calculated isomers (gas phase, 298.15 K)

## C6H6ClF3O (±0.9 kJ/mol)

isomer,enthalpy above the lowest of these (kJ/mol)
FC(F)(F)O[C@]12C[C@H](Cl)[C@H]1C2,5.0
FC(F)(F)O[C@]12C[C@@H](Cl)[C@H]1C2,0.0

## C11H10N2O (±3 kJ/mol)

isomer,enthalpy above the lowest of these (kJ/mol)
C=C[C@H](Cc1ccc(C#N)cc1)N=O,272.9
C#CCCC(=O)/N=C/c1ccncc1,193.4
CC#C/C=N\C(=O)Cc1ccncc1,183.7
C#C[C@H]1C(=O)N[C@@H]1c1ccc(N)cc1,160.7
COC[C@H](C#N)c1ccc(C#N)cc1,78.8
CO[C@H](C#N)Cc1ccc(C#N)cc1,77.0
N#CC[C@H](C#N)COc1ccccc1,70.8
N#CCCOCc1ccc(C#N)cc1,67.1
N#CC/C=N/C(=O)Cc1ccccc1,42.0
N#Cc1ccc([C@H](C#N)CCO)cc1,31.8
N#C[C@H]1CC[C@@H](c2ccncc2)C1=O,26.6
Nc1ccc(-n2ccc(=O)cc2)cc1,0.0

## C10H11NO2S (±1 kJ/mol)

isomer,enthalpy above the lowest of these (kJ/mol)
C=C[C@H](S/C=C/c1ccco1)C(N)=O,1.1
C=C[C@H](S/C=C\c1ccco1)C(N)=O,0.0

## C4H6BrNO (±0.7 kJ/mol)

isomer,enthalpy above the lowest of these (kJ/mol)
NCC(=O)/C=C\Br,11.8
NCC(=O)/C=C/Br,0.0

## C8H11FN8O4 (±1.3 kJ/mol)

isomer,enthalpy above the lowest of these (kJ/mol)
NC(=O)N[C@](C=O)(NCO)/C(=N\O)c1c(N)nnnc1F,3.4
NC(=O)N[C@](C=O)(NCO)/C(=N/O)c1c(N)nnnc1F,0.0

## C16H25N3S (±1.3 kJ/mol)

isomer,enthalpy above the lowest of these (kJ/mol)
C[C@]12N[C@H](Cc3ccccn3)CCCC[C@H]1CNCS2,27.9
C[C@]12N[C@@H](Cc3ccccn3)CCCC[C@@H]1CNCS2,3.0
C[C@]12N[C@H](Cc3ccccn3)CCCC[C@@H]1CNCS2,0.1
C[C@]12N[C@@H](Cc3ccccn3)CCCC[C@H]1CNCS2,0.0